Computed positions (Å) and forces (eV/Å, ±0.009), a distorted molecule. Atoms in the order of the SMILES, hydrogens last

## CS[C@H]1C=C(C(F)(F)F)C1

Energy above the relaxed shape: 0.183 eV

Positions:
C1 -1.323 1.882 0.994
S2 -0.857 2.311 -0.740
C3 0.059 0.833 -1.212
C4 1.148 0.370 -0.240
C5 0.622 -0.861 -0.152
C6 1.054 -2.085 0.581
F7 2.171 -1.876 1.252
F8 0.125 -2.512 1.459
F9 1.258 -3.149 -0.291
C10 -0.534 -0.585 -1.030
H11 -0.383 1.812 1.584
H12 -1.943 2.702 1.333
H13 -1.862 0.947 1.059
H14 0.407 1.015 -2.193
H15 2.031 0.795 0.160
H16 -1.503 -0.598 -0.593
H17 -0.576 -1.161 -1.976

Forces:
C1 1.307 0.181 -0.418
S2 -0.474 -0.395 0.500
C3 0.352 0.191 1.617
C4 -0.566 -0.641 -0.598
C5 0.499 -0.201 0.600
C6 -0.434 -0.979 -0.807
F7 0.322 -0.116 0.050
F8 0.220 0.191 -0.317
F9 -0.116 1.285 0.965
C10 -0.460 -0.463 -1.640
H11 -0.800 0.116 -0.218
H12 -0.018 0.056 0.135
H13 -0.152 -0.114 -0.104
H14 0.405 0.238 -1.061
H15 0.609 0.514 0.294
H16 -0.745 -0.067 0.490
H17 0.052 0.204 0.512